## Geometry of CC(=O)Nc1cnc(C#Cc2ccc3c(c2)NC[C@@H]3F)s1, C15H12FN3OS, computed (gas phase, Å, at the energy minimum)

Rotational constants (GHz): 1.167, 0.077, 0.073

33
CC(=O)Nc1cnc(C#Cc2ccc3c(c2)NC[C@@H]3F)s1 C15H12FN3OS
H -4.366 -0.743 3.603
N -4.218 -1.612 3.118
C -2.228 -0.788 1.848
C -3.735 -2.515 1.063
C 3.413 2.780 0.235
C 0.647 0.542 0.272
C -5.423 -2.336 2.700
S 2.570 1.181 -1.555
N 2.330 2.190 0.817
C -2.991 -2.692 -0.091
C -4.948 -3.236 1.561
H 7.040 2.248 -3.708
H -5.715 -3.419 0.812
H -1.265 -2.013 -1.184
H -5.841 -2.927 3.511
H -3.282 -3.427 -0.829
H 6.574 3.896 -3.256
C 3.702 2.368 -1.038
C 5.017 2.388 -3.091
C -0.330 -0.152 0.451
C -3.356 -1.577 2.026
N 4.755 2.827 -1.821
O 4.314 1.557 -3.632
C -1.862 -1.907 -0.291
H 3.977 3.519 0.783
C 6.237 2.983 -3.741
C -1.485 -0.959 0.674
H -6.186 -1.652 2.317
H 6.009 3.185 -4.783
H 5.360 3.515 -1.410
H -1.918 -0.059 2.583
C 1.789 1.328 -0.009
F -4.587 -4.489 2.066